Enthalpies of isomers (calculated, isolated molecules, 298.15 K)

**C8H10N2O (±0.5 kcal/mol)**

{"isomer": "NC(=O)[C@@H](N)c1ccccc1", "delta_h_relative_to_the_lowest_isomer_listed_kcal_per_mol": 0.0}
{"isomer": "CC(=O)c1c[nH]c(C2CC2)n1", "delta_h_relative_to_the_lowest_isomer_listed_kcal_per_mol": 27.4}
{"isomer": "OC/C=N/Cc1ccncc1", "delta_h_relative_to_the_lowest_isomer_listed_kcal_per_mol": 35.4}
{"isomer": "CC(C)(C)c1nocc1C#N", "delta_h_relative_to_the_lowest_isomer_listed_kcal_per_mol": 47.8}
{"isomer": "Cc1cccc(N/C=N\\O)c1", "delta_h_relative_to_the_lowest_isomer_listed_kcal_per_mol": 44.6}
{"isomer": "C[C@@H]1CCc2cnncc2O1", "delta_h_relative_to_the_lowest_isomer_listed_kcal_per_mol": 37.7}
{"isomer": "CCc1cnccc1C(N)=O", "delta_h_relative_to_the_lowest_isomer_listed_kcal_per_mol": 2.7}
{"isomer": "C=C(/C=C/NC(C)=O)CC#N", "delta_h_relative_to_the_lowest_isomer_listed_kcal_per_mol": 28.6}

**C9H19P (±0.5 kcal/mol)**

{"isomer": "CP(C)C(C)(C)C1CCC1", "delta_h_relative_to_the_lowest_isomer_listed_kcal_per_mol": 25.8}
{"isomer": "CP(C)C1CCCCCC1", "delta_h_relative_to_the_lowest_isomer_listed_kcal_per_mol": 8.7}
{"isomer": "C/C(=C\\P(C)C)C(C)(C)C", "delta_h_relative_to_the_lowest_isomer_listed_kcal_per_mol": 15.8}
{"isomer": "CP(C)C/C=C/C(C)(C)C", "delta_h_relative_to_the_lowest_isomer_listed_kcal_per_mol": 15.4}
{"isomer": "C/C(=C\\C(C)(C)C)P(C)C", "delta_h_relative_to_the_lowest_isomer_listed_kcal_per_mol": 18.6}
{"isomer": "C[C@@H]1CCC[C@H](P(C)C)C1", "delta_h_relative_to_the_lowest_isomer_listed_kcal_per_mol": 0.0}

**C13H23N5O2S2 (±0.3 kcal/mol)**

{"isomer": "CN(/C=N/O)[C@@]1(N)CC[C@H](CN)C[C@H]([C@@H](O)c2nccs2)S1", "delta_h_relative_to_the_lowest_isomer_listed_kcal_per_mol": 0.2}
{"isomer": "CN(/C=N/O)[C@@]1(N)CC[C@H](CN)C[C@@H]([C@H](O)c2nccs2)S1", "delta_h_relative_to_the_lowest_isomer_listed_kcal_per_mol": 0.9}
{"isomer": "CN(/C=N/O)[C@@]1(N)CC[C@H](CN)C[C@@H]([C@@H](O)c2nccs2)S1", "delta_h_relative_to_the_lowest_isomer_listed_kcal_per_mol": 0.0}
{"isomer": "CN(/C=N/O)[C@@]1(N)CC[C@@H](CN)C[C@@H]([C@@H](O)c2nccs2)S1", "delta_h_relative_to_the_lowest_isomer_listed_kcal_per_mol": 0.5}

**C9H11BrO2S (±0.2 kcal/mol)**

{"isomer": "C[S@@](=O)[C@@H](Br)COc1ccccc1", "delta_h_relative_to_the_lowest_isomer_listed_kcal_per_mol": 0.0}
{"isomer": "C[S@@](=O)[C@H](Br)COc1ccccc1", "delta_h_relative_to_the_lowest_isomer_listed_kcal_per_mol": 0.4}

**C9H10O2 (±0.5 kcal/mol)**

{"isomer": "CC(=O)/C=C/C=C/C=C/C=O", "delta_h_relative_to_the_lowest_isomer_listed_kcal_per_mol": 53.7}
{"isomer": "C#CC1(C#C)C[C@@H](O)CCO1", "delta_h_relative_to_the_lowest_isomer_listed_kcal_per_mol": 113.4}
{"isomer": "C#CCC(=O)C(=O)CC(=C)C", "delta_h_relative_to_the_lowest_isomer_listed_kcal_per_mol": 79.9}
{"isomer": "C#C[C@@H](/C=C/[C@H]1CO1)OC=C", "delta_h_relative_to_the_lowest_isomer_listed_kcal_per_mol": 128.9}
{"isomer": "CC#Cc1ccc(COC)o1", "delta_h_relative_to_the_lowest_isomer_listed_kcal_per_mol": 82.5}
{"isomer": "C#CCC(=O)C(=O)CCC=C", "delta_h_relative_to_the_lowest_isomer_listed_kcal_per_mol": 83.0}
{"isomer": "CCc1cccc(C(=O)O)c1", "delta_h_relative_to_the_lowest_isomer_listed_kcal_per_mol": 0.0}
{"isomer": "C#CCCC(=O)[C@@H](O)C#CC", "delta_h_relative_to_the_lowest_isomer_listed_kcal_per_mol": 101.3}

**C15H21O2PS (±0.8 kcal/mol)**

{"isomer": "C[P@@](C1CCCCC1)[C@H](O)C(=O)c1cccc(S)c1", "delta_h_relative_to_the_lowest_isomer_listed_kcal_per_mol": 0.0}
{"isomer": "CC(=O)[C@@H]1CSC[C@H]1COc1cccc(P(C)C)c1", "delta_h_relative_to_the_lowest_isomer_listed_kcal_per_mol": 7.0}